Conformers (calculated, isolated molecules, atoms numbered as in the SMILES, hydrogens last, ±0.1 kcal/mol)

N#CCC[C@H](CO)c1ccc(N)cc1:

conformer: shape | relative energy (kcal/mol)
1: C2-C3-C4-C5 59°; C3-C4-C5-C6 -179°; C4-C5-C6-O7 176°; C5-C6-O7-H22 54°; C4-C5-C8-C9 -120° | 0.00
2: C2-C3-C4-C5 58°; C3-C4-C5-C6 -178°; C4-C5-C6-O7 -65°; C5-C6-O7-H22 -68°; C4-C5-C8-C9 -134° | 0.25
3: C2-C3-C4-C5 58°; C3-C4-C5-C6 -179°; C4-C5-C6-O7 57°; C5-C6-O7-H22 175°; C4-C5-C8-C9 -119° | 0.86
4: C2-C3-C4-C5 59°; C3-C4-C5-C6 -177°; C4-C5-C6-O7 179°; C5-C6-O7-H22 -57°; C4-C5-C8-C9 -112° | 1.88
5: C2-C3-C4-C5 -60°; C3-C4-C5-C6 -65°; C4-C5-C6-O7 179°; C5-C6-O7-H22 53°; C4-C5-C8-C9 56° | 1.97

CC(=O)O[C@H]1CCC[C@@H](OC(C)=O)C1:

1: C1-C2-O4-C5 -179°; C2-O4-C5-C6 82°; C8-C9-O10-C11 -82°; C9-O10-C11-C12 178°; O4 on C5 equatorial; O10 on C9 equatorial | 0.00
2: C1-C2-O4-C5 179°; C2-O4-C5-C6 157°; C8-C9-O10-C11 -82°; C9-O10-C11-C12 179°; O4 on C5 equatorial; O10 on C9 equatorial | 0.01
3: C1-C2-O4-C5 179°; C2-O4-C5-C6 155°; C8-C9-O10-C11 -154°; C9-O10-C11-C12 -179°; O4 on C5 equatorial; O10 on C9 equatorial | 0.64
4: C1-C2-O4-C5 -180°; C2-O4-C5-C6 -64°; C8-C9-O10-C11 -157°; C9-O10-C11-C12 -179°; O4 on C5 equatorial; O10 on C9 equatorial | 2.53
5: C1-C2-O4-C5 180°; C2-O4-C5-C6 -64°; C8-C9-O10-C11 -81°; C9-O10-C11-C12 179°; O4 on C5 equatorial; O10 on C9 equatorial | 2.60

C=COCC[C@]1(OC)O[C@H](CC)CS[C@H]2[C@@H](OCC)CCC[C@H]21:

1: C1-C2-O3-C4 -165°; C2-O3-C4-C5 -172°; O3-C4-C5-C6 74°; C4-C5-C6-O7 173°; C5-C6-O7-C8 -51°; S14 on C15 axial; O17 on C16 equatorial; C6 on C23 equatorial | 0.00
2: C1-C2-O3-C4 -1°; C2-O3-C4-C5 -179°; O3-C4-C5-C6 -165°; C4-C5-C6-O7 63°; C5-C6-O7-C8 39°; S14 on C15 axial; O17 on C16 equatorial; C6 on C23 equatorial | 0.76
3: C1-C2-O3-C4 -172°; C2-O3-C4-C5 -177°; O3-C4-C5-C6 178°; C4-C5-C6-O7 177°; C5-C6-O7-C8 -51°; S14 on C15 axial; O17 on C16 equatorial; C6 on C23 equatorial | 2.20
4: C1-C2-O3-C4 180°; C2-O3-C4-C5 179°; O3-C4-C5-C6 163°; C4-C5-C6-O7 -58°; C5-C6-O7-C8 -51°; S14 on C15 axial; O17 on C16 equatorial; C6 on C23 equatorial | 3.24
5: C1-C2-O3-C4 -169°; C2-O3-C4-C5 -179°; O3-C4-C5-C6 176°; C4-C5-C6-O7 -62°; C5-C6-O7-C8 -48° | 6.66

C=COCC[C@]1(OC)O[C@H](CC)CS[C@H]2[C@@H]1CCC[C@@H]2OCC:

1: C1-C2-O3-C4 0°; C2-O3-C4-C5 180°; O3-C4-C5-C6 166°; C4-C5-C6-O7 -64°; C5-C6-O7-C8 -46°; S14 on C15 axial; C6 on C16 equatorial; O21 on C20 axial | 0.00
2: C1-C2-O3-C4 -148°; C2-O3-C4-C5 178°; O3-C4-C5-C6 -81°; C4-C5-C6-O7 -55°; C5-C6-O7-C8 -55°; S14 on C15 axial; C6 on C16 equatorial; O21 on C20 axial | 2.19
3: C1-C2-O3-C4 1°; C2-O3-C4-C5 -177°; O3-C4-C5-C6 89°; C4-C5-C6-O7 -177°; C5-C6-O7-C8 -53°; S14 on C15 axial; C6 on C16 equatorial; O21 on C20 axial | 3.38
4: C1-C2-O3-C4 -167°; C2-O3-C4-C5 76°; O3-C4-C5-C6 168°; C4-C5-C6-O7 -60°; C5-C6-O7-C8 -55°; S14 on C15 axial; C6 on C16 equatorial; O21 on C20 axial | 3.60
5: C1-C2-O3-C4 164°; C2-O3-C4-C5 -77°; O3-C4-C5-C6 -178°; C4-C5-C6-O7 48°; C5-C6-O7-C8 62°; S14 on C15 axial; C6 on C16 equatorial; O21 on C20 axial | 4.52

C=COCC[C@]1(OC)O[C@@H](CC)CS[C@H]2[C@H](OCC)CCC[C@@H]21:

1: C1-C2-O3-C4 167°; C2-O3-C4-C5 174°; O3-C4-C5-C6 172°; C4-C5-C6-O7 55°; C5-C6-O7-C8 -166°; S14 on C15 equatorial; O17 on C16 equatorial; C6 on C23 equatorial | 0.00
2: C1-C2-O3-C4 0°; C2-O3-C4-C5 -180°; O3-C4-C5-C6 170°; C4-C5-C6-O7 52°; C5-C6-O7-C8 -178° | 0.49
3: C1-C2-O3-C4 -2°; C2-O3-C4-C5 -80°; O3-C4-C5-C6 177°; C4-C5-C6-O7 50°; C5-C6-O7-C8 -178° | 2.11
4: C1-C2-O3-C4 0°; C2-O3-C4-C5 -179°; O3-C4-C5-C6 170°; C4-C5-C6-O7 55°; C5-C6-O7-C8 -167° | 2.41
5: C1-C2-O3-C4 1°; C2-O3-C4-C5 -176°; O3-C4-C5-C6 -174°; C4-C5-C6-O7 175°; C5-C6-O7-C8 141° | 5.32

O=S(=O)(c1ccccc1)[C@H]1CCOCC[C@@H]1SCc1nnn[nH]1:

1: O1-S2-C4-C5 -158°; O1-S2-C10-C11 171°; C15-C16-S17-C18 153°; C16-S17-C18-C19 -67°; S17-C18-C19-N20 -79°; hydrogen bond N23-H···O1 1.87 Å | 0.00
2: O1-S2-C4-C5 -168°; O1-S2-C10-C11 -55°; C15-C16-S17-C18 127°; C16-S17-C18-C19 71°; S17-C18-C19-N20 99°; hydrogen bond N23-H···O3 1.94 Å | 0.73
3: O1-S2-C4-C5 -136°; O1-S2-C10-C11 60°; C15-C16-S17-C18 54°; C16-S17-C18-C19 59°; S17-C18-C19-N20 -140° | 2.75
4: O1-S2-C4-C5 -9°; O1-S2-C10-C11 -83°; C15-C16-S17-C18 56°; C16-S17-C18-C19 57°; S17-C18-C19-N20 -133° | 3.16
5: O1-S2-C4-C5 -156°; O1-S2-C10-C11 165°; C15-C16-S17-C18 -43°; C16-S17-C18-C19 -57°; S17-C18-C19-N20 133°; hydrogen bond N23-H···O1 1.90 Å | 5.16